# Bond lengths and angles of CO[C@@H]1C[C@@](C=O)(NN)C[C@H](C#Cc2cnc(O)[nH]2)[C@H]1Br (calculated, isolated molecules, atoms numbered as in the SMILES, hydrogens last)

bond: length (Å)
C1-O2: 1.412
O2-C3: 1.411
C3-C4: 1.525
C4-C5: 1.526
C5-C6: 1.521
C6=O7: 1.207
C5-N8: 1.456
N8-N9: 1.431
C5-C10: 1.531
C10-C11: 1.537
C11-C12: 1.460
C12#C13: 1.209
C13-C14: 1.412
C14:C15: 1.369
C15:N16: 1.381
N16:C17: 1.304
C17-O18: 1.338
C17:N19: 1.347
C11-C20: 1.530
C20-Br21: 1.950
C20-C3: 1.516
N19:C14: 1.393

angle: value (degrees)
C1-O2-C3: 112.8
O2-C3-C4: 109.5
O2-C3-C20: 108.2
C4-C3-C20: 110.4
C3-C4-C5: 112.4
C4-C5-C6: 109.2
C4-C5-N8: 111.3
C4-C5-C10: 109.3
C6-C5-N8: 111.9
C6-C5-C10: 106.9
N8-C5-C10: 108.3
C5-C6-O7: 123.3
C5-N8-N9: 110.7
C5-C10-C11: 111.8